# Conformers (computed, gas phase, atoms numbered as in the SMILES, hydrogens last, ±0.4 kJ/mol)

## C[Si](C)(C)C(=O)CC(=O)CC#N

conformer  shape                                                                       ΔE (kJ/mol)
1          C1-Si2-C5-O6 80°; Si2-C5-C7-C8 -156°; C5-C7-C8-O9 -125°; C7-C8-C10-C11 20°  0.0
2          C1-Si2-C5-O6 92°; Si2-C5-C7-C8 -160°; C5-C7-C8-O9 -123°; C7-C8-C10-C11 19°  0.3
3          C1-Si2-C5-O6 127°; Si2-C5-C7-C8 166°; C5-C7-C8-O9 120°; C7-C8-C10-C11 -22°  0.6
4          C1-Si2-C5-O6 167°; Si2-C5-C7-C8 -89°; C5-C7-C8-O9 88°; C7-C8-C10-C11 -63°   6.7

## C[Si](C)(C)C(=O)CC(=O)c1ccc(F)cc1

conformer  shape                                                                       ΔE (kJ/mol)
1          C1-Si2-C5-O6 94°; Si2-C5-C7-C8 63°; C5-C7-C8-O9 -97°; C7-C8-C10-C11 -5°     0.0
2          C1-Si2-C5-O6 -25°; Si2-C5-C7-C8 61°; C5-C7-C8-O9 -99°; C7-C8-C10-C11 177°   0.0
3          C1-Si2-C5-O6 149°; Si2-C5-C7-C8 -67°; C5-C7-C8-O9 95°; C7-C8-C10-C11 -173°  0.1
4          C1-Si2-C5-O6 173°; Si2-C5-C7-C8 -60°; C5-C7-C8-O9 -1°; C7-C8-C10-C11 180°   5.2